**Conformers, calculated (gas phase, atoms numbered as in the SMILES, hydrogens last, from a machine-learned potential, ±0.4 kJ/mol)**

**COC(=O)c1ncc(/C=C/[C@H]2CC[C@H]3CNC[C@@H]3C2)s1**

| conformer | shape | relative energy (kJ/mol) |
| --- | --- | --- |
| 1 | C1-O2-C3-O4 0°; O2-C3-C5-N6 1°; C7-C8-C9-C10 -178°; C9-C10-C11-C12 123° | 0.0 |
| 2 | C1-O2-C3-O4 -1°; O2-C3-C5-N6 -2°; C7-C8-C9-C10 177°; C9-C10-C11-C12 -6° | 3.0 |
| 3 | C1-O2-C3-O4 0°; O2-C3-C5-N6 0°; C7-C8-C9-C10 179°; C9-C10-C11-C12 -130° | 3.2 |
| 4 | C1-O2-C3-O4 0°; O2-C3-C5-N6 0°; C7-C8-C9-C10 -2°; C9-C10-C11-C12 122° | 6.2 |
| 5 | C1-O2-C3-O4 0°; O2-C3-C5-N6 -180°; C7-C8-C9-C10 178°; C9-C10-C11-C12 -6° | 6.5 |

**COC(=O)c1ncc(/C=C/[C@H]2CC[C@@H]3CNC[C@H]3C2)s1**

| conformer | shape | relative energy (kJ/mol) |
| --- | --- | --- |
| 1 | C1-O2-C3-O4 0°; O2-C3-C5-N6 1°; C7-C8-C9-C10 180°; C9-C10-C11-C12 117°; C10 on C11 equatorial; C15 on C14 equatorial; C17 on C18 equatorial | 0.0 |
| 2 | C1-O2-C3-O4 0°; O2-C3-C5-N6 -1°; C7-C8-C9-C10 178°; C9-C10-C11-C12 118°; C10 on C11 equatorial; C15 on C14 equatorial; C17 on C18 equatorial | 0.1 |
| 3 | C1-O2-C3-O4 0°; O2-C3-C5-N6 179°; C7-C8-C9-C10 177°; C9-C10-C11-C12 -4°; C10 on C11 equatorial; C15 on C14 equatorial; C17 on C18 equatorial | 5.9 |
| 4 | C1-O2-C3-O4 0°; O2-C3-C5-N6 0°; C7-C8-C9-C10 -18°; C9-C10-C11-C12 121°; C10 on C11 equatorial; C15 on C14 equatorial; C17 on C18 equatorial | 6.0 |
| 5 | C1-O2-C3-O4 0°; O2-C3-C5-N6 0°; C7-C8-C9-C10 -22°; C9-C10-C11-C12 -1°; C10 on C11 equatorial; C15 on C14 equatorial; C17 on C18 equatorial | 8.2 |

**COC(=O)c1ncc(/C=C/[C@H]2CC[C@@H]3CNC[C@@H]3C2)s1**

| conformer | shape | relative energy (kJ/mol) |
| --- | --- | --- |
| 1 | C1-O2-C3-O4 0°; O2-C3-C5-N6 -1°; C7-C8-C9-C10 177°; C9-C10-C11-C12 117°; C10 on C11 equatorial; C15 on C14 equatorial; C17 on C18 axial | 0.0 |
| 2 | C1-O2-C3-O4 0°; O2-C3-C5-N6 0°; C7-C8-C9-C10 -179°; C9-C10-C11-C12 -4°; C10 on C11 equatorial; C15 on C14 equatorial; C17 on C18 axial | 1.7 |
| 3 | C1-O2-C3-O4 1°; O2-C3-C5-N6 -179°; C7-C8-C9-C10 -178°; C9-C10-C11-C12 -123°; C10 on C11 equatorial; C15 on C14 equatorial; C17 on C18 axial | 5.7 |
| 4 | C1-O2-C3-O4 0°; O2-C3-C5-N6 -178°; C7-C8-C9-C10 -176°; C9-C10-C11-C12 -121°; C10 on C11 equatorial; C15 on C14 equatorial; C17 on C18 axial | 5.8 |
| 5 | C1-O2-C3-O4 0°; O2-C3-C5-N6 1°; C7-C8-C9-C10 -12°; C9-C10-C11-C12 122°; C10 on C11 equatorial; C15 on C14 equatorial; C17 on C18 axial | 6.2 |

**COC(=O)c1ncc(CN(C(C)=O)c2nnon2)nc1C(F)(F)F**

| conformer | shape | relative energy (kJ/mol) |
| --- | --- | --- |
| 1 | C1-O2-C3-O4 -4°; O2-C3-C5-N6 121°; C7-C8-C9-N10 162°; C8-C9-N10-C11 -76°; C9-N10-C11-C12 173° | 0.0 |
| 2 | C1-O2-C3-O4 -1°; O2-C3-C5-N6 -56°; C7-C8-C9-N10 166°; C8-C9-N10-C11 -77°; C9-N10-C11-C12 173° | 0.1 |
| 3 | C1-O2-C3-O4 1°; O2-C3-C5-N6 54°; C7-C8-C9-N10 153°; C8-C9-N10-C11 -78°; C9-N10-C11-C12 178° | 0.6 |
| 4 | C1-O2-C3-O4 4°; O2-C3-C5-N6 -123°; C7-C8-C9-N10 -173°; C8-C9-N10-C11 -79°; C9-N10-C11-C12 166° | 0.7 |
| 5 | C1-O2-C3-O4 -4°; O2-C3-C5-N6 121°; C7-C8-C9-N10 -178°; C8-C9-N10-C11 -79°; C9-N10-C11-C12 167° | 0.7 |

**COC(=O)c1ncc(Cl)nc1/C(=N/[C@H]1CCC[C@H]1S)NO**

| conformer | shape | relative energy (kJ/mol) |
| --- | --- | --- |
| 1 | C1-O2-C3-O4 -3°; O2-C3-C5-N6 77°; N10-C11-C12-N13 -164°; C12-N13-C14-C15 144°; C17-C18-S19-H34 58° | 0.0 |
| 2 | C1-O2-C3-O4 4°; O2-C3-C5-N6 -104°; N10-C11-C12-N13 54°; C12-N13-C14-C15 165°; C17-C18-S19-H34 158°; hydrogen bond O21-H···O4 2.04 Å | 16.8 |
| 3 | C1-O2-C3-O4 1°; O2-C3-C5-N6 -101°; N10-C11-C12-N13 -163°; C12-N13-C14-C15 148°; C17-C18-S19-H34 -36°; hydrogen bond N20-H···N10 2.12 Å | 18.5 |
| 4 | C1-O2-C3-O4 -3°; O2-C3-C5-N6 119°; N10-C11-C12-N13 150°; C12-N13-C14-C15 95°; C17-C18-S19-H34 -44°; hydrogen bond N20-H···N10 2.12 Å | 19.1 |
| 5 | C1-O2-C3-O4 4°; O2-C3-C5-N6 -105°; N10-C11-C12-N13 -164°; C12-N13-C14-C15 109°; C17-C18-S19-H34 -89° | 20.1 |

**COC(=O)c1ncc(Cl)nc1/C(=N/[C@H]1CCC[C@@H]1S)NO**

| conformer | shape | relative energy (kJ/mol) |
| --- | --- | --- |
| 1 | C1-O2-C3-O4 2°; O2-C3-C5-N6 -74°; N10-C11-C12-N13 164°; C12-N13-C14-C15 179°; C17-C18-S19-H34 -61°; hydrogen bond N20-H···N10 2.15 Å | 0.0 |
| 2 | C1-O2-C3-O4 -4°; O2-C3-C5-N6 80°; N10-C11-C12-N13 -169°; C12-N13-C14-C15 146°; C17-C18-S19-H34 -61°; hydrogen bond N20-H···N10 2.14 Å | 9.7 |
| 3 | C1-O2-C3-O4 2°; O2-C3-C5-N6 -88°; N10-C11-C12-N13 179°; C12-N13-C14-C15 66°; C17-C18-S19-H34 -174° | 10.5 |
| 4 | C1-O2-C3-O4 4°; O2-C3-C5-N6 -89°; N10-C11-C12-N13 -180°; C12-N13-C14-C15 148°; C17-C18-S19-H34 174°; hydrogen bond N20-H···N10 2.11 Å | 13.6 |
| 5 | C1-O2-C3-O4 -3°; O2-C3-C5-N6 66°; N10-C11-C12-N13 -145°; C12-N13-C14-C15 166°; C17-C18-S19-H34 -61° | 14.2 |